# Calculated reaction thermochemistry (isolated molecules, 298.15 K, ±4 kJ/mol)

{"reaction": "C=CC(OC(=O)COC(C)=O)S(C)=O + O -> CC(=O)OCC(=O)OC(CCO)S(C)=O", "heat_of_reaction_kj_per_mol": -57.1, "delta_g_kj_per_mol": -3.2}
{"reaction": "C=CC(OC(=O)COC(C)=O)S(C)=O + C -> C=CC(OC(C)=O)S(C)=O + COC(C)=O", "heat_of_reaction_kj_per_mol": 8.0, "delta_g_kj_per_mol": -6.4}
{"reaction": "C=CC(OC(=O)COC(C)=O)c1ccc(C)cc1 + ClCl -> C=CC(OC(=O)COC(C)=O)c1ccc(C)cc1Cl + Cl", "heat_of_reaction_kj_per_mol": -120.1, "delta_g_kj_per_mol": -116.9}
{"reaction": "C=CC(OC(=O)COC(C)=O)c1ccc(C)cc1 + O -> CC(=O)OCC(=O)OC(c1ccc(C)cc1)C(C)O", "heat_of_reaction_kj_per_mol": -50.4, "delta_g_kj_per_mol": -4.9}
{"reaction": "C=CC(OC(=O)COC)C(=O)OC + C -> C=CC(OC=O)C(=O)OC + CCOC", "heat_of_reaction_kj_per_mol": 28.7, "delta_g_kj_per_mol": 18.1}
{"reaction": "C=CC(OC(=O)COC)C(=O)OC + BrBr -> COCC(=O)OC(C(=O)OC)C(Br)CBr", "heat_of_reaction_kj_per_mol": -122.3, "delta_g_kj_per_mol": -73.2}
{"reaction": "C=CC(OC(=O)COc1ccccc1)C(C)(C)C + C -> C=CC(OC=O)C(C)(C)C + CCOc1ccccc1", "heat_of_reaction_kj_per_mol": 28.7, "delta_g_kj_per_mol": 14.1}
{"reaction": "C=CC(OC(=O)COc1ccccc1)C(C)(C)C + Br -> CC(Br)C(OC(=O)COc1ccccc1)C(C)(C)C", "heat_of_reaction_kj_per_mol": -68.4, "delta_g_kj_per_mol": -18.9}
{"reaction": "C=CC(OC(=O)COc1ccccc1)C1CCC1 + O -> C=CC(O)C1CCC1 + O=C(O)COc1ccccc1", "heat_of_reaction_kj_per_mol": 22.1, "delta_g_kj_per_mol": 9.7}
{"reaction": "C=CC(OC(=O)COc1ccccc1)C1CCC1 + Cl -> O=C(COc1ccccc1)OC(CCCl)C1CCC1", "heat_of_reaction_kj_per_mol": -63.2, "delta_g_kj_per_mol": -15.5}
{"reaction": "C=CC(OC(=O)COc1ccccc1)P(C)C + [H][H] -> CCC(OC(=O)COc1ccccc1)P(C)C", "heat_of_reaction_kj_per_mol": -132.6, "delta_g_kj_per_mol": -94.4}
{"reaction": "C=CC(OC(=O)COc1ccccc1)P(C)C + Cl -> CC(Cl)C(OC(=O)COc1ccccc1)P(C)C", "heat_of_reaction_kj_per_mol": -69.6, "delta_g_kj_per_mol": -22.5}